Conformers, computed (isolated molecules, atoms numbered as in the SMILES, hydrogens last, from a machine-learned potential, ±0.004 eV):

Cc1ccc(CSCCF)cc1:

conformer: shape, energy above the lowest (eV)
1: C4-C5-C6-S7 108°; C5-C6-S7-C8 -58°; C6-S7-C8-C9 -79°; S7-C8-C9-F10 67°, 0.000
2: C4-C5-C6-S7 -107°; C5-C6-S7-C8 59°; C6-S7-C8-C9 -92°; S7-C8-C9-F10 -177°, 0.010
3: C4-C5-C6-S7 -118°; C5-C6-S7-C8 53°; C6-S7-C8-C9 69°; S7-C8-C9-F10 65°, 0.060
4: C4-C5-C6-S7 -68°; C5-C6-S7-C8 -58°; C6-S7-C8-C9 93°; S7-C8-C9-F10 66°, 0.063
5: C4-C5-C6-S7 -108°; C5-C6-S7-C8 61°; C6-S7-C8-C9 179°; S7-C8-C9-F10 179°, 0.071

N#CC(=O)C(=O)c1ccco1:

1: C2-C3-C5-O6 -1°; C3-C5-C7-C8 0°, 0.000
2: C2-C3-C5-O6 -30°; C3-C5-C7-C8 172°, 0.078

14
N#CC(=O)C(=O)c1ccco1 conformer 1, 0.000 eV
N 1.605 3.742 -2.160
C 1.336 2.874 -1.444
C 1.055 1.803 -0.469
O 1.593 1.786 0.606
C 0.043 0.771 -0.978
O -0.415 0.939 -2.088
C -0.296 -0.332 -0.102
C 0.091 -0.698 1.161
C -0.614 -1.895 1.457
C -1.370 -2.162 0.358
O -1.193 -1.229 -0.597
H 0.789 -0.170 1.782
H -0.566 -2.477 2.359
H -2.058 -2.953 0.117

14
N#CC(=O)C(=O)c1ccco1 conformer 2, 0.078 eV
N -4.130 -0.136 1.877
C -3.178 0.237 1.336
C -2.004 0.698 0.574
O -2.091 1.559 -0.259
C -0.686 0.064 1.028
O -0.598 -0.256 2.196
C 0.400 -0.070 0.078
C 1.696 -0.459 0.274
C 2.306 -0.445 -1.007
C 1.335 -0.057 -1.880
O 0.171 0.177 -1.242
H 2.132 -0.717 1.222
H 3.324 -0.687 -1.253
H 1.323 0.092 -2.944

CO/N=C(/C)[C@]12CCCC[C@]1(S)CSC2:

1: C1-O2-N3-C4 180°; N3-C4-C6-C7 -65°; C10-C11-S12-H30 -155°; C4 on C6 axial; C15 on C6 equatorial; S12 on C11 axial; C13 on C11 equatorial, 0.000
2: C1-O2-N3-C4 -179°; N3-C4-C6-C7 -64°; C10-C11-S12-H30 47°; C4 on C6 axial; C15 on C6 equatorial; S12 on C11 axial; C13 on C11 equatorial, 0.090
3: C1-O2-N3-C4 -179°; N3-C4-C6-C7 -64°; C10-C11-S12-H30 -67°; C4 on C6 axial; C15 on C6 equatorial; S12 on C11 axial; C13 on C11 equatorial, 0.096
4: C1-O2-N3-C4 179°; N3-C4-C6-C7 129°; C10-C11-S12-H30 -156°; C4 on C6 axial; C15 on C6 equatorial; S12 on C11 axial; C13 on C11 equatorial, 0.112

CO/N=C(/C)[C@]12CCCC[C@@]1(S)CSC2:

1: C1-O2-N3-C4 -177°; N3-C4-C6-C7 -71°; C10-C11-S12-H30 153°; C4 on C6 axial; C15 on C6 equatorial; S12 on C11 equatorial; C13 on C11 axial, 0.000
2: C1-O2-N3-C4 179°; N3-C4-C6-C7 -156°; C10-C11-S12-H30 174°; C4 on C6 equatorial; C15 on C6 axial; S12 on C11 axial; C13 on C11 equatorial, 0.084
3: C1-O2-N3-C4 -179°; N3-C4-C6-C7 94°; C10-C11-S12-H30 -61°; C4 on C6 axial; C15 on C6 equatorial; S12 on C11 equatorial; C13 on C11 axial, 0.097
4: C1-O2-N3-C4 -180°; N3-C4-C6-C7 -153°; C10-C11-S12-H30 49°; C4 on C6 equatorial; C15 on C6 axial; S12 on C11 axial; C13 on C11 equatorial, 0.138

CO/N=C(\C)[C@]12CCCC[C@@]1(S)CSC2:

1: C1-O2-N3-C4 -179°; N3-C4-C6-C7 125°; C10-C11-S12-H30 176°; C4 on C6 equatorial; C15 on C6 axial; S12 on C11 axial; C13 on C11 equatorial, 0.000
2: C1-O2-N3-C4 179°; N3-C4-C6-C7 20°; C10-C11-S12-H30 -173°; C4 on C6 equatorial; C15 on C6 axial; S12 on C11 axial; C13 on C11 equatorial, 0.023
3: C1-O2-N3-C4 179°; N3-C4-C6-C7 20°; C10-C11-S12-H30 50°; C4 on C6 equatorial; C15 on C6 axial; S12 on C11 axial; C13 on C11 equatorial, 0.024
4: C1-O2-N3-C4 179°; N3-C4-C6-C7 16°; C10-C11-S12-H30 -87°; C4 on C6 equatorial; C15 on C6 axial; S12 on C11 axial; C13 on C11 equatorial, 0.055

CC(=O)CC(=O)CC(=O)c1ccc(C#N)cc1:

1: C1-C2-C4-C5 167°; C2-C4-C5-O6 -102°; C4-C5-C7-C8 -176°; C5-C7-C8-O9 -107°; C7-C8-C10-C11 -178°, 0.000
2: C1-C2-C4-C5 -167°; C2-C4-C5-O6 -98°; C4-C5-C7-C8 -48°; C5-C7-C8-O9 83°; C7-C8-C10-C11 18°, 0.000
3: C1-C2-C4-C5 -112°; C2-C4-C5-O6 149°; C4-C5-C7-C8 81°; C5-C7-C8-O9 -1°; C7-C8-C10-C11 1°, 0.014
4: C1-C2-C4-C5 115°; C2-C4-C5-O6 -153°; C4-C5-C7-C8 -78°; C5-C7-C8-O9 -1°; C7-C8-C10-C11 -3°, 0.015
5: C1-C2-C4-C5 163°; C2-C4-C5-O6 -112°; C4-C5-C7-C8 68°; C5-C7-C8-O9 -3°; C7-C8-C10-C11 6°, 0.032